Electron affinities of radicals, computed (isolated molecules, 298.15 K, from a machine-learned potential, ±0.5 kcal/mol)

radical,anion,electron affinity (kcal/mol)
COC(=O)[C](F)Cc1ccc(C(F)(F)F)cc1,COC(=O)[C-](F)Cc1ccc(C(F)(F)F)cc1,43.9
[CH2]C(=O)NC(F)CC(=O)OC,[CH2-]C(=O)NC(F)CC(=O)OC,44.0
COC(=O)[CH]C(F)OC,COC(=O)[CH-]C(F)OC,51.3
COC(=O)[C](F)C[N+](=O)[O-],COC(=O)[C-](F)C[N+](=O)[O-],54.3
COC(=O)[CH]C(F)S,COC(=O)[CH-]C(F)S,55.1
COC(=O)[CH]C(F)C(F)F,COC(=O)[CH-]C(F)C(F)F,59.7
COC(=O)[CH]C(F)NC(C)=O,COC(=O)[CH-]C(F)NC(C)=O,61.3
COC(=O)CC(F)[S],COC(=O)CC(F)[S-],61.8
COC(=O)CC(F)[N]C(C)=O,COC(=O)CC(F)[N-]C(C)=O,76.1